## Calculated reaction thermochemistry (gas phase, 298.15 K, ±0.02 eV)

| reaction | type | reaction enthalpy (eV) | ΔG (eV) |
| --- | --- | --- | --- |
| COC=CC[N+](=O)[O-] + Br (hydrogen bromide) = COCC(Br)C[N+](=O)[O-] | addition of hydrogen bromide to the C=C bond | -0.526 | -0.071 |
| COC=CC[N+](=O)[O-] + [H][H] (hydrogen) = COCCC[N+](=O)[O-] | hydrogenation of the C=C bond | -1.154 | -0.782 |
| COCC=CC(C)(C)C + [H][H] (hydrogen) = COCCCC(C)(C)C | hydrogenation of the C=C bond | -1.242 | -0.864 |
| COCC=CC(C)(C)C + Br (hydrogen bromide) = COCCC(Br)C(C)(C)C | addition of hydrogen bromide to the C=C bond | -0.782 | -0.295 |
| COCC=CC=[N+]=[N-] + [H][H] (hydrogen) = COCCCC=[N+]=[N-] | hydrogenation of the C=C bond | -1.109 | -0.721 |
| COCC=CC=[N+]=[N-] + ClCl (chlorine) = [N-]=[N+]=CC=CCOCCl + Cl (hydrogen chloride) | chlorination of a saturated carbon | -1.448 | -1.402 |
| COCC=CCB(O)O + BrBr (bromine) = COCC(Br)C(Br)CB(O)O | addition of bromine to the C=C bond | -1.157 | -0.629 |
| COCC=CCB(O)O + Br (hydrogen bromide) = COCCC(Br)CB(O)O | addition of hydrogen bromide to the C=C bond | -0.693 | -0.227 |
| COCC=CCBr + N (ammonia) = COCC=CCN + Br (hydrogen bromide) | exchange of bromine for amino | 0.242 | 0.261 |
| COCC=CCBr + O (water) = COCCC(O)CBr | addition of water to the C=C bond | -0.593 | -0.059 |
| COCC=CCC=O + O (water) = COCC(O)CCC=O | addition of water to the C=C bond | -0.583 | -0.065 |
| COCC=CCC=O + [H][H] (hydrogen) = COCCCCC=O | hydrogenation of the C=C bond | -1.342 | -0.903 |
| COCC=CC[N+](=O)[O-] + [H][H] (hydrogen) = COCCCC[N+](=O)[O-] | hydrogenation of the C=C bond | -1.363 | -0.954 |
| COCC=CC[N+](=O)[O-] + C (methane) = CC=CC[N+](=O)[O-] + COC (dimethyl ether) | exchange of groups with methane | 0.172 | 0.104 |
| COCC=COC(C)=O + ClCl (chlorine) = CC(=O)OC=CCOCCl + Cl (hydrogen chloride) | chlorination of a saturated carbon | -1.423 | -1.377 |
| COCC=COC(C)=O + C (methane) = C=COC(C)=O (vinyl acetate) + CCOC | exchange of groups with methane | 0.130 | 0.041 |
| COCC=CP(=O)(O)O + C (methane) = C=CP(=O)(O)O + CCOC | exchange of groups with methane | 0.227 | 0.091 |
| COCC=CP(=O)(O)O + Cl (hydrogen chloride) = COCC(Cl)CP(=O)(O)O | addition of hydrogen chloride to the C=C bond | -0.764 | -0.286 |
| COCC=CS + Br (hydrogen bromide) = COCC(Br)CS | addition of hydrogen bromide to the C=C bond | -0.770 | -0.322 |
| COCC=CS + C (methane) = CC=CS + COC (dimethyl ether) | exchange of groups with methane | 0.203 | 0.115 |
| COCC=CS(C)(=O)=O + BrBr (bromine) = COCC(Br)C(Br)S(C)(=O)=O | addition of bromine to the C=C bond | -1.080 | -0.557 |
| COCC=CS(C)(=O)=O + ClCl (chlorine) = COCC=CS(=O)(=O)CCl + Cl (hydrogen chloride) | chlorination of a saturated carbon | -0.955 | -0.911 |
| COCC=CS(C)=O + Br (hydrogen bromide) = COCC(Br)CS(C)=O | addition of hydrogen bromide to the C=C bond | -0.737 | -0.264 |
| COCC=CS(C)=O + O (water) = COCCC(O)S(C)=O | addition of water to the C=C bond | -0.603 | -0.090 |